**Bonds broken and formed (calculated, isolated molecules, 298.15 K, bond dissociation enthalpies in kJ/mol, ±1.9 kJ/mol)**

C=CCC(C)N=O + methane (C) → ethane (CC) + C=CCCN=O; broken C-C in C=CCC(C)N=O 251, C-H in methane (C) 438; formed C-C in ethane (CC) 377, C-H in C=CCCN=O 290; ΔH 689 - 667 = 22 kJ/mol

FCCCCCl + bromine (BrBr) → ClCBr + FCCCBr; broken C-C in FCCCCCl 373, Br-Br in bromine (BrBr) 192; formed C-Br in ClCBr 270, C-Br in FCCCBr 299; ΔH 565 - 569 = -4 kJ/mol

methyl acetate (COC(C)=O) + chloromethane (CCl) → dimethyl ether (COC) + acetyl chloride (CC(=O)Cl); broken O-C in methyl acetate (COC(C)=O) 419, C-Cl in chloromethane (CCl) 350; formed O-C in dimethyl ether (COC) 349, C-Cl in acetyl chloride (CC(=O)Cl) 352; ΔH 769 - 701 = 68 kJ/mol

CC(=O)OC=NO + hydrogen ([H][H]) → OC=NO + acetaldehyde (CC=O); broken O-C in CC(=O)OC=NO 288, H-H in hydrogen ([H][H]) 435; formed O-H in OC=NO 355, C-H in acetaldehyde (CC=O) 373; ΔH 723 - 728 = -5 kJ/mol

CC1CCCC1C(F)F + water (O) → OC1CCCC1C(F)F + methane (C); broken C-C in CC1CCCC1C(F)F 363, O-H in water (O) 496; formed C-O in OC1CCCC1C(F)F 390, C-H in methane (C) 438; ΔH 859 - 828 = 31 kJ/mol